## Acidities of CS(=O)CC(Cl)CC(=O)O, computed (isolated molecules, 298.15 K, ±2 kJ/mol)

{"ion_formed": "CS(=O)CC(Cl)CC(=O)[O-]", "atom": "O", "deprotonation_enthalpy_kj_per_mol": 1381}
{"ion_formed": "[CH2-]S(=O)CC(Cl)CC(=O)O", "atom": "C", "deprotonation_enthalpy_kj_per_mol": 1475}